Binding of pairs of molecules (calculated, gas phase, best geometry found, against the relaxed molecules far apart, machine-learned potential, ±0.1 kcal/mol)

pair: interaction energy (kcal/mol)
CC(=S)[C@@H]1CO1 with COC: -4.8
C[P@@H][Si](C)(C)C with Br: -5.3
C=C(C)/C=C/S with CSC: -5.4